Molecules relaxed and distorted: computed positions (bohr); atoms in the order of the SMILES, hydrogens last

O=C(O)C/C=C(\O)CC(=O)O:

Relaxed:
| atom | x (bohr) | y (bohr) | z (bohr) |
| --- | --- | --- | --- |
| O1 | 3.211 | -3.451 | 0.181 |
| C2 | 3.868 | -1.797 | 1.627 |
| O3 | 6.272 | -1.080 | 1.847 |
| C4 | 2.077 | -0.369 | 3.306 |
| C5 | 0.242 | 1.210 | 1.799 |
| C6 | -1.481 | 0.269 | 0.206 |
| O7 | -1.707 | -2.235 | -0.381 |
| C8 | -3.432 | 1.839 | -1.102 |
| C9 | -3.229 | 1.875 | -3.973 |
| O10 | -3.523 | 3.760 | -5.193 |
| O11 | -2.769 | -0.359 | -5.080 |
| H12 | 7.241 | -2.082 | 0.663 |
| H13 | 1.058 | -1.785 | 4.409 |
| H14 | 3.142 | 0.813 | 4.600 |
| H15 | 0.275 | 3.229 | 2.071 |
| H16 | -0.087 | -3.079 | -0.102 |
| H17 | -5.295 | 1.071 | -0.644 |
| H18 | -3.359 | 3.783 | -0.455 |
| H19 | -2.506 | -1.623 | -3.779 |

0.0200 hartree higher:
| atom | x (bohr) | y (bohr) | z (bohr) |
| --- | --- | --- | --- |
| O1 | 3.211 | -3.451 | 0.181 |
| C2 | 3.868 | -1.797 | 1.627 |
| O3 | 6.272 | -1.080 | 1.847 |
| C4 | 2.077 | -0.369 | 3.306 |
| C5 | 0.242 | 1.210 | 1.799 |
| C6 | -1.481 | 0.269 | 0.206 |
| O7 | -1.707 | -2.235 | -0.381 |
| C8 | -3.432 | 1.839 | -1.102 |
| C9 | -3.252 | 2.027 | -4.071 |
| O10 | -3.523 | 3.760 | -5.193 |
| O11 | -2.769 | -0.359 | -5.080 |
| H12 | 7.241 | -2.082 | 0.663 |
| H13 | 1.058 | -1.785 | 4.409 |
| H14 | 3.142 | 0.813 | 4.600 |
| H15 | 0.275 | 3.229 | 2.071 |
| H16 | -0.087 | -3.079 | -0.102 |
| H17 | -5.295 | 1.071 | -0.644 |
| H18 | -3.359 | 3.783 | -0.455 |
| H19 | -2.506 | -1.623 | -3.779 |

C=C[C@@H](C[C@H](C=C)P(C)C)B(O)O:

0.1485 hartree higher:
| atom | x (bohr) | y (bohr) | z (bohr) |
| --- | --- | --- | --- |
| C1 | -5.781 | -1.536 | -0.474 |
| C2 | -3.845 | 0.549 | -0.553 |
| C3 | -2.556 | 1.479 | 1.579 |
| C4 | 0.371 | 1.958 | 0.706 |
| C5 | 1.615 | -0.447 | -0.051 |
| C6 | 1.860 | -2.421 | 2.520 |
| C7 | 0.969 | -4.823 | 2.484 |
| P8 | 4.784 | -0.112 | -1.234 |
| C9 | 3.864 | 1.242 | -4.417 |
| C10 | 5.654 | -3.264 | -2.420 |
| B11 | -3.689 | 3.926 | 2.370 |
| O12 | -2.145 | 5.714 | 3.705 |
| O13 | -6.379 | 4.618 | 2.562 |
| H14 | -5.787 | -2.601 | 1.585 |
| H15 | -6.908 | -2.205 | -1.774 |
| H16 | -3.768 | 1.251 | -2.477 |
| H17 | -2.621 | 0.330 | 3.139 |
| H18 | 0.685 | 3.195 | -0.853 |
| H19 | 1.493 | 2.858 | 2.190 |
| H20 | 0.465 | -1.553 | -1.379 |
| H21 | 2.693 | -1.349 | 3.800 |
| H22 | 1.155 | -5.510 | 4.239 |
| H23 | -0.169 | -5.555 | 1.061 |
| H24 | 5.547 | 1.275 | -5.694 |
| H25 | 2.505 | 0.115 | -5.286 |
| H26 | 3.416 | 3.288 | -4.044 |
| H27 | 4.013 | -3.949 | -3.583 |
| H28 | 5.746 | -4.479 | -0.536 |
| H29 | 7.487 | -3.070 | -3.450 |
| H30 | -3.099 | 7.150 | 4.359 |
| H31 | -7.122 | 3.228 | 1.630 |

Relaxed:
| atom | x (bohr) | y (bohr) | z (bohr) |
| --- | --- | --- | --- |
| C1 | -5.710 | -1.432 | -0.299 |
| C2 | -4.040 | 0.439 | -0.573 |
| C3 | -2.460 | 1.543 | 1.502 |
| C4 | 0.298 | 1.903 | 0.683 |
| C5 | 1.613 | -0.603 | 0.057 |
| C6 | 1.825 | -2.220 | 2.364 |
| C7 | 0.913 | -4.561 | 2.570 |
| P8 | 4.828 | -0.011 | -1.249 |
| C9 | 3.939 | 1.314 | -4.337 |
| C10 | 5.590 | -3.232 | -2.293 |
| B11 | -3.697 | 4.061 | 2.562 |
| O12 | -2.200 | 5.819 | 3.691 |
| O13 | -6.235 | 4.499 | 2.448 |
| H14 | -5.958 | -2.368 | 1.504 |
| H15 | -6.839 | -2.090 | -1.867 |
| H16 | -3.829 | 1.307 | -2.424 |
| H17 | -2.493 | 0.213 | 3.093 |
| H18 | 0.347 | 3.151 | -0.961 |
| H19 | 1.339 | 2.868 | 2.177 |
| H20 | 0.523 | -1.622 | -1.381 |
| H21 | 2.805 | -1.377 | 3.959 |
| H22 | 1.139 | -5.640 | 4.288 |
| H23 | -0.083 | -5.446 | 1.018 |
| H24 | 5.605 | 1.327 | -5.550 |
| H25 | 2.463 | 0.199 | -5.250 |
| H26 | 3.298 | 3.258 | -4.139 |
| H27 | 4.074 | -4.045 | -3.430 |
| H28 | 5.911 | -4.435 | -0.656 |
| H29 | 7.317 | -3.187 | -3.411 |
| H30 | -3.174 | 7.216 | 4.321 |
| H31 | -7.103 | 3.155 | 1.588 |

C=C(C)NC(=O)N[S@@](C)=O:

0.0160 hartree higher:
| atom | x (bohr) | y (bohr) | z (bohr) |
| --- | --- | --- | --- |
| C1 | -0.017 | -3.793 | -4.429 |
| C2 | 0.447 | -1.386 | -3.692 |
| C3 | 1.629 | 0.497 | -5.357 |
| N4 | -0.039 | -0.511 | -1.240 |
| C5 | -0.964 | -1.725 | 0.715 |
| O6 | -1.660 | -3.932 | 0.760 |
| N7 | -1.357 | -0.306 | 2.976 |
| S8 | 0.657 | 2.092 | 3.564 |
| C9 | -1.265 | 3.308 | 6.044 |
| O10 | 3.072 | 1.267 | 4.881 |
| H11 | -0.918 | -5.138 | -3.238 |
| H12 | 0.497 | -4.303 | -6.343 |
| H13 | 2.146 | -0.263 | -7.238 |
| H14 | 3.542 | 1.190 | -4.552 |
| H15 | 0.483 | 2.112 | -5.577 |
| H16 | 0.366 | 1.307 | -0.998 |
| H17 | -1.673 | -1.447 | 4.389 |
| H18 | -0.336 | 4.922 | 6.835 |
| H19 | -1.567 | 1.855 | 7.549 |
| H20 | -3.115 | 4.010 | 5.254 |

Relaxed:
| atom | x (bohr) | y (bohr) | z (bohr) |
| --- | --- | --- | --- |
| C1 | -0.024 | -3.773 | -4.490 |
| C2 | 0.485 | -1.424 | -3.722 |
| C3 | 1.713 | 0.523 | -5.369 |
| N4 | -0.041 | -0.461 | -1.295 |
| C5 | -0.997 | -1.756 | 0.713 |
| O6 | -1.680 | -3.936 | 0.701 |
| N7 | -1.251 | -0.298 | 2.938 |
| S8 | 0.676 | 2.146 | 3.604 |
| C9 | -1.303 | 3.353 | 6.067 |
| O10 | 3.004 | 1.302 | 4.839 |
| H11 | -0.903 | -5.149 | -3.280 |
| H12 | 0.487 | -4.287 | -6.395 |
| H13 | 2.084 | -0.253 | -7.231 |
| H14 | 3.497 | 1.151 | -4.550 |
| H15 | 0.499 | 2.177 | -5.583 |
| H16 | 0.393 | 1.368 | -1.013 |
| H17 | -1.689 | -1.439 | 4.415 |
| H18 | -0.322 | 4.970 | 6.862 |
| H19 | -1.507 | 1.888 | 7.499 |
| H20 | -3.122 | 3.898 | 5.289 |

C=C(C)[C@@H]1N[C@@H]1C#CC:

0.2457 hartree higher:
| atom | x (bohr) | y (bohr) | z (bohr) |
| --- | --- | --- | --- |
| C1 | -1.700 | 2.595 | -2.839 |
| C2 | -1.752 | 0.097 | -2.562 |
| C3 | 0.173 | -1.506 | -3.866 |
| C4 | -2.937 | -1.335 | -0.490 |
| N5 | -4.259 | -0.171 | 1.806 |
| C6 | -1.944 | -1.483 | 2.169 |
| C7 | 0.059 | -0.716 | 2.655 |
| C8 | 2.257 | 0.610 | 3.344 |
| C9 | 4.908 | 1.482 | 3.911 |
| H10 | -0.866 | 3.467 | -4.266 |
| H11 | -3.467 | 3.765 | -1.954 |
| H12 | 1.317 | -0.728 | -5.315 |
| H13 | -0.377 | -3.410 | -4.634 |
| H14 | 1.972 | -2.451 | -2.673 |
| H15 | -3.866 | -3.258 | -1.127 |
| H16 | -3.296 | 1.890 | 1.835 |
| H17 | -2.380 | -3.442 | 3.187 |
| H18 | 5.458 | 0.685 | 5.475 |
| H19 | 4.463 | 3.708 | 4.573 |
| H20 | 5.970 | 1.497 | 2.162 |

Relaxed:
| atom | x (bohr) | y (bohr) | z (bohr) |
| --- | --- | --- | --- |
| C1 | -1.912 | 2.335 | -3.001 |
| C2 | -1.548 | -0.109 | -2.506 |
| C3 | 0.331 | -1.701 | -3.903 |
| C4 | -2.991 | -1.471 | -0.522 |
| N5 | -4.186 | -0.172 | 1.599 |
| C6 | -1.929 | -1.758 | 2.079 |
| C7 | 0.436 | -0.570 | 2.709 |
| C8 | 2.416 | 0.428 | 3.240 |
| C9 | 4.808 | 1.647 | 3.874 |
| H10 | -0.829 | 3.282 | -4.449 |
| H11 | -3.302 | 3.444 | -1.993 |
| H12 | 1.251 | -0.631 | -5.398 |
| H13 | -0.589 | -3.343 | -4.748 |
| H14 | 1.770 | -2.404 | -2.603 |
| H15 | -4.081 | -3.064 | -1.210 |
| H16 | -3.607 | 1.658 | 1.602 |
| H17 | -2.348 | -3.479 | 3.098 |
| H18 | 5.860 | 0.516 | 5.230 |
| H19 | 4.481 | 3.501 | 4.703 |
| H20 | 5.973 | 1.888 | 2.196 |

C[C@@H](Cl)C(C)(C)C:

Relaxed:
| atom | x (bohr) | y (bohr) | z (bohr) |
| --- | --- | --- | --- |
| C1 | 0.732 | -2.890 | 2.747 |
| C2 | -1.220 | -1.356 | 1.320 |
| Cl3 | -3.236 | 0.145 | 3.633 |
| C4 | -0.177 | 0.589 | -0.574 |
| C5 | 1.482 | 2.572 | 0.704 |
| C6 | -2.373 | 1.895 | -1.920 |
| C7 | 1.379 | -0.842 | -2.551 |
| H8 | 1.954 | -1.673 | 3.869 |
| H9 | -0.205 | -4.203 | 4.021 |
| H10 | 1.892 | -3.975 | 1.440 |
| H11 | -2.488 | -2.616 | 0.297 |
| H12 | 3.119 | 1.722 | 1.620 |
| H13 | 0.419 | 3.628 | 2.113 |
| H14 | 2.176 | 3.902 | -0.708 |
| H15 | -3.626 | 0.510 | -2.794 |
| H16 | -1.653 | 3.129 | -3.404 |
| H17 | -3.482 | 3.029 | -0.615 |
| H18 | 0.285 | -2.370 | -3.402 |
| H19 | 3.096 | -1.642 | -1.747 |
| H20 | 1.935 | 0.451 | -4.054 |

0.0053 hartree higher:
| atom | x (bohr) | y (bohr) | z (bohr) |
| --- | --- | --- | --- |
| C1 | 0.759 | -2.883 | 2.756 |
| C2 | -1.178 | -1.358 | 1.317 |
| Cl3 | -3.219 | 0.148 | 3.551 |
| C4 | -0.134 | 0.590 | -0.569 |
| C5 | 1.491 | 2.585 | 0.707 |
| C6 | -2.349 | 1.942 | -1.937 |
| C7 | 1.364 | -0.858 | -2.587 |
| H8 | 1.992 | -1.637 | 3.861 |
| H9 | -0.191 | -4.272 | 4.033 |
| H10 | 1.875 | -3.999 | 1.461 |
| H11 | -2.465 | -2.674 | 0.313 |
| H12 | 3.203 | 1.799 | 1.649 |
| H13 | 0.330 | 3.607 | 2.141 |
| H14 | 2.139 | 3.922 | -0.697 |
| H15 | -3.633 | 0.526 | -2.774 |
| H16 | -1.682 | 3.061 | -3.437 |
| H17 | -3.402 | 3.124 | -0.604 |
| H18 | 0.252 | -2.377 | -3.427 |
| H19 | 3.069 | -1.600 | -1.828 |
| H20 | 1.947 | 0.438 | -4.019 |

CN(C)[C@@H](CN)CC1CCC1:

0.0220 hartree higher:
| atom | x (bohr) | y (bohr) | z (bohr) |
| --- | --- | --- | --- |
| C1 | -0.037 | 3.769 | -3.994 |
| N2 | 1.862 | 2.218 | -2.759 |
| C3 | 2.659 | 0.195 | -4.425 |
| C4 | 1.098 | 1.289 | -0.255 |
| C5 | 1.260 | 3.346 | 1.896 |
| N6 | 3.812 | 4.592 | 1.829 |
| C7 | -1.506 | 0.028 | -0.171 |
| C8 | -1.868 | -1.646 | 2.123 |
| C9 | -4.169 | -3.445 | 2.203 |
| C10 | -2.458 | -5.441 | 3.470 |
| C11 | -0.153 | -3.998 | 2.413 |
| H12 | -1.715 | 2.697 | -4.578 |
| H13 | -0.640 | 5.294 | -2.752 |
| H14 | 0.790 | 4.617 | -5.680 |
| H15 | 3.403 | 1.005 | -6.166 |
| H16 | 4.157 | -0.896 | -3.526 |
| H17 | 1.121 | -1.107 | -4.941 |
| H18 | 2.513 | -0.137 | 0.251 |
| H19 | 0.808 | 2.724 | 3.538 |
| H20 | -0.057 | 4.899 | 1.215 |
| H21 | 5.042 | 3.370 | 2.635 |
| H22 | 4.438 | 4.870 | 0.038 |
| H23 | -1.754 | -1.143 | -1.858 |
| H24 | -2.989 | 1.469 | -0.230 |
| H25 | -1.813 | -0.540 | 3.863 |
| H26 | -4.693 | -4.021 | 0.294 |
| H27 | -5.852 | -2.825 | 3.206 |
| H28 | -2.544 | -5.300 | 5.520 |
| H29 | -2.697 | -7.406 | 2.922 |
| H30 | 1.527 | -3.849 | 3.590 |
| H31 | 0.389 | -4.720 | 0.557 |

Relaxed:
| atom | x (bohr) | y (bohr) | z (bohr) |
| --- | --- | --- | --- |
| C1 | -0.037 | 3.769 | -3.994 |
| N2 | 1.862 | 2.218 | -2.759 |
| C3 | 2.659 | 0.195 | -4.425 |
| C4 | 1.098 | 1.289 | -0.255 |
| C5 | 1.321 | 3.430 | 1.673 |
| N6 | 3.812 | 4.592 | 1.829 |
| C7 | -1.506 | 0.028 | -0.171 |
| C8 | -1.868 | -1.646 | 2.123 |
| C9 | -4.169 | -3.445 | 2.203 |
| C10 | -2.458 | -5.441 | 3.470 |
| C11 | -0.153 | -3.998 | 2.413 |
| H12 | -1.715 | 2.697 | -4.578 |
| H13 | -0.640 | 5.294 | -2.752 |
| H14 | 0.790 | 4.617 | -5.680 |
| H15 | 3.403 | 1.005 | -6.166 |
| H16 | 4.157 | -0.896 | -3.526 |
| H17 | 1.121 | -1.107 | -4.941 |
| H18 | 2.513 | -0.137 | 0.251 |
| H19 | 0.808 | 2.724 | 3.538 |
| H20 | -0.057 | 4.899 | 1.215 |
| H21 | 5.042 | 3.370 | 2.635 |
| H22 | 4.438 | 4.870 | 0.038 |
| H23 | -1.754 | -1.143 | -1.858 |
| H24 | -2.989 | 1.469 | -0.230 |
| H25 | -1.813 | -0.540 | 3.863 |
| H26 | -4.693 | -4.021 | 0.294 |
| H27 | -5.852 | -2.825 | 3.206 |
| H28 | -2.544 | -5.300 | 5.520 |
| H29 | -2.697 | -7.406 | 2.922 |
| H30 | 1.527 | -3.849 | 3.590 |
| H31 | 0.389 | -4.720 | 0.557 |

C#CC/C=C\OCC(N)=O:

Relaxed:
| atom | x (bohr) | y (bohr) | z (bohr) |
| --- | --- | --- | --- |
| C1 | -4.186 | 1.535 | -3.338 |
| C2 | -2.687 | -0.168 | -3.549 |
| C3 | -0.835 | -2.216 | -3.785 |
| C4 | 1.775 | -1.404 | -2.986 |
| C5 | 2.432 | -1.201 | -0.568 |
| O6 | 0.772 | -1.812 | 1.303 |
| C7 | 1.393 | -0.845 | 3.720 |
| C8 | 0.559 | 1.873 | 4.150 |
| N9 | -0.930 | 2.872 | 2.342 |
| O10 | 1.229 | 2.977 | 6.052 |
| H11 | -5.529 | 3.018 | -3.193 |
| H12 | -0.810 | -2.864 | -5.739 |
| H13 | -1.463 | -3.800 | -2.624 |
| H14 | 3.161 | -0.931 | -4.405 |
| H15 | 4.288 | -0.585 | 0.037 |
| H16 | 0.437 | -2.023 | 5.106 |
| H17 | 3.422 | -0.944 | 4.069 |
| H18 | -1.550 | 4.647 | 2.584 |
| H19 | -1.483 | 1.873 | 0.823 |

0.1079 hartree higher:
| atom | x (bohr) | y (bohr) | z (bohr) |
| --- | --- | --- | --- |
| C1 | -4.186 | 1.535 | -3.338 |
| C2 | -2.687 | -0.168 | -3.549 |
| C3 | -0.835 | -2.216 | -3.785 |
| C4 | 1.775 | -1.404 | -2.986 |
| C5 | 1.875 | -1.388 | -0.751 |
| O6 | 0.772 | -1.812 | 1.303 |
| C7 | 1.393 | -0.845 | 3.720 |
| C8 | 0.559 | 1.873 | 4.150 |
| N9 | -0.930 | 2.872 | 2.342 |
| O10 | 1.229 | 2.977 | 6.052 |
| H11 | -5.529 | 3.018 | -3.193 |
| H12 | -0.810 | -2.864 | -5.739 |
| H13 | -1.463 | -3.800 | -2.624 |
| H14 | 3.161 | -0.931 | -4.405 |
| H15 | 4.288 | -0.585 | 0.037 |
| H16 | 0.437 | -2.023 | 5.106 |
| H17 | 3.422 | -0.944 | 4.069 |
| H18 | -1.550 | 4.647 | 2.584 |
| H19 | -1.483 | 1.873 | 0.823 |